Computed bonds broken and formed (isolated molecules, 298.15 K, bond dissociation enthalpies in kJ/mol, from a machine-learned potential, ±2 kJ/mol)

CSC1CC(=O)N(O)C1 + C (methane) → CON1CC(SC)CC1=O + [H][H] (hydrogen); broken O-H in CSC1CC(=O)N(O)C1 335, C-H in C (methane) 438; formed O-C in CON1CC(SC)CC1=O 241, H-H in [H][H] (hydrogen) 435; ΔH 773 - 676 = 97 kJ/mol